# Bond dissociation enthalpies (calculated, isolated molecules, 298.15 K, from a machine-learned potential, ±0.5 kcal/mol)

## OCc1cncc(C(F)(F)F)c1

bond: radicals formed, bond dissociation enthalpy (kcal/mol)
C-F: OCc1cncc([C](F)F)c1 + [F] (fluorine atom), 119.0
C-H: OCc1[c]c(C(F)(F)F)cnc1 + [H] (hydrogen atom), 113.8
C-C: OCc1c[c]cnc1 + F[C](F)F, 109.4
C-H: OCc1cn[c]c(C(F)(F)F)c1 + [H] (hydrogen atom), 108.2
C-H: OCc1[c]ncc(C(F)(F)F)c1 + [H] (hydrogen atom), 106.8
O-H: [O]Cc1cncc(C(F)(F)F)c1 + [H] (hydrogen atom), 105.4
C-C: [CH2]O + FC(F)(F)c1c[c]cnc1, 100.1
C-H: O[CH]c1cncc(C(F)(F)F)c1 + [H] (hydrogen atom), 82.5
C-O: [OH] (hydroxyl radical) + [CH2]c1cncc(C(F)(F)F)c1, 81.3

## OCc1cncc(CO)c1

C-H: OCc1[c]c(CO)cnc1 + [H] (hydrogen atom), 113.1
C-H: OCc1[c]ncc(CO)c1 + [H] (hydrogen atom), 106.8
O-H: [O]Cc1cncc(CO)c1 + [H] (hydrogen atom), 105.4
C-C: [CH2]O + OCc1c[c]cnc1, 99.2
C-H: O[CH]c1cncc(CO)c1 + [H] (hydrogen atom), 84.0
C-O: [OH] (hydroxyl radical) + [CH2]c1cncc(CO)c1, 81.2